Calculated heats of reaction (gas phase, 298.15 K, ±4 kJ/mol)

reaction,type,heat of reaction (kJ/mol),Gibbs energy of reaction (kJ/mol)
CC(C)CC(C=O)Oc1ccccc1 + C = CC + CCCC(C=O)Oc1ccccc1,exchange of groups with methane,18.0,12.0
CC(C)CC(C=O)Oc1ccccc1 + O = CC(C)CC(Oc1ccccc1)C(O)O,hydration of the carbonyl group,-30.7,19.5
CC(C)CC(C=O)Oc1ccccc1 + ClCl = CC(C)CC(C=O)Oc1ccccc1Cl + Cl,chlorination of the aromatic ring,-111.6,-108.3
CC(C)CC(C=O)Oc1ccccc1 + O[N+](=O)[O-] = CC(C)CC(C=O)Oc1cccc([N+](=O)[O-])c1 + O,nitration of the aromatic ring with nitric acid,-125.1,-118.4
CC(C)CC(C=O)Oc1ccccc1 + O[N+](=O)[O-] = CC(C)CC(C=O)Oc1ccc([N+](=O)[O-])cc1 + O,nitration of the aromatic ring with nitric acid,-129.3,-122.8
CC(C)CC(C=O)Oc1ccccc1 + [H][H] = CC(C)CC(CO)Oc1ccccc1,hydrogenation of the C=O bond,-80.1,-41.7
CC(C)CC(C=O)Oc1ccccc1 + ClCl = CC(C)CC(C=O)Oc1ccc(Cl)cc1 + Cl,chlorination of the aromatic ring,-120.5,-117.8
CC(C)CC(C=O)Oc1ccccc1 + C#N = CC(C)CC(Oc1ccccc1)C(O)C#N,addition of hydrogen cyanide to the carbonyl group,-58.7,-10.1